Electron affinities of radicals (calculated, gas phase, 298.15 K, ±0.02 eV)

radical: anion; electron affinity (eV)
CS(=O)(=O)[CH]C(=O)C=CCC(=O)O: CS(=O)(=O)[CH-]C(=O)C=CCC(=O)O; 4.085
CS(=O)(=O)CC(=O)C=C[CH]C(=O)O: CS(=O)(=O)CC(=O)C=C[CH-]C(=O)O; 3.078
CS(=O)(=O)CC(=O)C=CCC([O])=O: CS(=O)(=O)CC(=O)C=CCC(=O)[O-]; 4.053